One bond to hydrogen stretched or pressed: calculated positions (bohr) and forces (hartree/bohr, ±0.00018); atoms in the order of the SMILES, hydrogens last

molecule	bond	relaxed length (bohr)	length (bohr)	force on H, away from its neighbour (hartree/bohr)	energy above the relaxed shape (hartree)
C/[N+]([O-])=C/P(C)C	C4–H11	2.042	1.799	0.1286	0.0137

C/[N+]([O-])=C/P(C)C

Positions:
C1 -1.282 -3.945 3.472
N2 0.135 -2.580 1.523
O3 2.490 -3.074 1.435
C4 -0.970 -0.976 0.000
P5 0.849 0.447 -2.510
C6 3.086 2.377 -0.689
C7 -1.460 2.892 -3.391
H8 -3.264 -3.415 3.418
H9 -0.447 -3.480 5.287
H10 -1.047 -5.950 3.106
H11 -2.745 -0.762 0.200
H12 2.127 3.583 0.676
H13 4.387 1.122 0.289
H14 4.144 3.552 -2.008
H15 -0.599 4.125 -4.796
H16 -3.110 2.017 -4.256
H17 -2.058 4.038 -1.786

Forces:
C1 -0.0005 0.0003 0.0000
N2 0.0047 0.0002 -0.0015
O3 -0.0011 -0.0003 0.0006
C4 0.1232 -0.0155 -0.0131
P5 0.0010 -0.0005 0.0004
C6 0.0002 -0.0002 -0.0001
C7 0.0001 0.0005 0.0002
H8 0.0000 0.0001 -0.0001
H9 -0.0001 0.0000 -0.0001
H10 0.0000 0.0000 0.0000
H11 -0.1269 0.0157 0.0138
H12 0.0000 0.0001 0.0000
H13 -0.0001 0.0001 -0.0001
H14 0.0000 0.0000 0.0001
H15 -0.0002 -0.0002 0.0001
H16 -0.0003 -0.0001 -0.0001
H17 0.0000 -0.0001 -0.0001